Bond dissociation enthalpies, computed (gas phase, 298.15 K, ±1.9 kJ/mol)

C=C(C)C(=N)CO:

bond	radicals formed	bond dissociation enthalpy (kJ/mol)
C-C	C=[C]C(=N)CO + methyl radical ([CH3])	404
C-C	C=[C]C + N=[C]CO	423
C-C	C=C(C)[C]=N + [CH2]O	364
C-O	[CH2]C(=N)C(=C)C + hydroxyl radical ([OH])	369
C-H	[CH]=C(C)C(=N)CO + hydrogen atom ([H])	468
C-H	[CH2]C(=C)C(=N)CO + hydrogen atom ([H])	377
N-H	C=C(C)C(=[N])CO + hydrogen atom ([H])	395
C-H	C=C(C)C(=N)[CH]O + hydrogen atom ([H])	340
O-H	C=C(C)C(=N)C[O] + hydrogen atom ([H])	448

CC(=O)C(C)C:

bond	radicals formed	bond dissociation enthalpy (kJ/mol)
C-C	methyl radical ([CH3]) + CC(C)[C]=O	350
C-C	acetyl radical (C[C]=O) + isopropyl radical (C[CH]C)	340
C-C	C[CH]C(C)=O + methyl radical ([CH3])	334
C-H	[CH2]C(=O)C(C)C + hydrogen atom ([H])	402
C-H	C[C](C)C(C)=O + hydrogen atom ([H])	368
C-H	[CH2]C(C)C(C)=O + hydrogen atom ([H])	427

COC(C)CCC1CC1:

bond	radicals formed	bond dissociation enthalpy (kJ/mol)
C-O	methyl radical ([CH3]) + CC([O])CCC1CC1	351
C-O	methoxy radical (C[O]) + C[CH]CCC1CC1	362
C-C	CO[CH]CCC1CC1 + methyl radical ([CH3])	361
C-C	C[CH]OC + [CH2]CC1CC1	358
C-C	[CH2]C(C)OC + [CH2]C1CC1	368
C-C	[CH2]CC(C)OC + [CH]1CC1	413
C-H	[CH2]OC(C)CCC1CC1 + hydrogen atom ([H])	399
C-H	CO[C](C)CCC1CC1 + hydrogen atom ([H])	400
C-H	[CH2]C(CCC1CC1)OC + hydrogen atom ([H])	426
C-H	COC(C)[CH]CC1CC1 + hydrogen atom ([H])	417
C-H	COC(C)C[CH]C1CC1 + hydrogen atom ([H])	408
C-H	COC(C)CC[C]1CC1 + hydrogen atom ([H])	444
C-H	COC(C)CCC1[CH]C1 + hydrogen atom ([H])	455

CC(=O)OC(C)(C)C:

bond	radicals formed	bond dissociation enthalpy (kJ/mol)
C-C	methyl radical ([CH3]) + CC(C)(C)O[C]=O	382
C-O	acetyl radical (C[C]=O) + CC(C)(C)[O]	414
C-O	CC([O])=O + tert-butyl radical (C[C](C)C)	371
C-C	C[C](C)OC(C)=O + methyl radical ([CH3])	372
C-H	[CH2]C(=O)OC(C)(C)C + hydrogen atom ([H])	412
C-H	[CH2]C(C)(C)OC(C)=O + hydrogen atom ([H])	429